# Isomers, calculated (isolated molecules, 298.15 K, ±0.2 kcal/mol)

## C6H8F3NO2

isomer	ΔH relative to the lowest isomer listed (kcal/mol)
O=C(CC(F)(F)F)/N=C\CCO	0.9
O=C(CC(F)(F)F)/N=C/CCO	0.0

## C11H15FOS

isomer	ΔH relative to the lowest isomer listed (kcal/mol)
C=C[C@@]1(F)CCC[C@H]1C(=O)C(=C)SC	0.3
C=C[C@@]1(F)CCC[C@@H]1C(=O)C(=C)SC	0.0